# Calculated proton affinities (isolated molecules, 298.15 K, machine-learned potential, ±0.02 eV)

## C1=NC1

ion formed	atom	proton affinity (eV)
C1=[NH+]C1	N	8.330

## C1=NC1C1CC1

ion formed	atom	proton affinity (eV)
C1=[NH+]C1C1CC1	N	8.701

## C1=NC1C1CO1

ion formed	atom	proton affinity (eV)
C1=[NH+]C1C1CO1	N	8.481
C1=NC1C1C[OH+]1	O	8.271

## C1=NC1Cc1ccccc1

ion formed	atom	proton affinity (eV)
C1=[NH+]C1Cc1ccccc1	N	8.820

## C1=NC1Oc1ccccc1

ion formed	atom	proton affinity (eV)
C1=NC1[OH+]c1ccccc1	O	8.038

## C1=NC1c1ccccc1

ion formed	atom	proton affinity (eV)
C1=[NH+]C1c1ccccc1	N	8.646